## Computed isomers (gas phase, 298.15 K)

### C3H4BN3O2 (±0.018 eV)

{"isomer": "OB(O)c1ncncn1", "relative_enthalpy_ev": 0.000}
{"isomer": "OB(O)c1cncnn1", "relative_enthalpy_ev": 1.278}
{"isomer": "OB(O)c1cnncn1", "relative_enthalpy_ev": 1.306}
{"isomer": "OB(O)c1nccnn1", "relative_enthalpy_ev": 1.416}
{"isomer": "OB(O)c1ccnnn1", "relative_enthalpy_ev": 1.970}

### C12H14ClN (±0.01 eV)

{"isomer": "C=CCN(C)/C=C/c1ccc(Cl)cc1", "relative_enthalpy_ev": 0.000}
{"isomer": "C=CCN(C)/C=C\\c1ccc(Cl)cc1", "relative_enthalpy_ev": 0.164}

### C14H13NO (±0.011 eV)

{"isomer": "C(=N\\COc1ccccc1)/c1ccccc1", "relative_enthalpy_ev": 0.000}
{"isomer": "C(=N/COc1ccccc1)/c1ccccc1", "relative_enthalpy_ev": 0.326}

### C9H5N3S (±0.02 eV)

{"isomer": "c1ccc2nc3nsnc3cc2c1", "relative_enthalpy_ev": 0.000}
{"isomer": "c1cc2cc3snnc3cc2cn1", "relative_enthalpy_ev": 0.476}
{"isomer": "C(#Cc1ccncn1)c1cnsc1", "relative_enthalpy_ev": 1.871}

### C5H12N2S (±0.016 eV)

{"isomer": "CCNC(=S)NCC", "relative_enthalpy_ev": 0.000}
{"isomer": "CS[C@@H]1NCC[C@H]1N", "relative_enthalpy_ev": 0.580}
{"isomer": "CN[C@@H]1NCCCS1", "relative_enthalpy_ev": 0.651}
{"isomer": "CSC1CNCNC1", "relative_enthalpy_ev": 0.704}
{"isomer": "CN[C@@H]1CNCSC1", "relative_enthalpy_ev": 0.763}
{"isomer": "C/N=C(\\CCN)SC", "relative_enthalpy_ev": 0.817}
{"isomer": "NN[C@@H]1CCCSC1", "relative_enthalpy_ev": 1.110}
{"isomer": "NN[C@@H]1CCCCS1", "relative_enthalpy_ev": 1.118}
{"isomer": "CN(C)[C@@H]1CCNS1", "relative_enthalpy_ev": 1.184}
{"isomer": "CN1CCN(S)CC1", "relative_enthalpy_ev": 1.241}
{"isomer": "CN(C)C/N=C/CS", "relative_enthalpy_ev": 1.333}
{"isomer": "CN(C)CC(=S)CN", "relative_enthalpy_ev": 1.395}

### C10H12O2 (±0.01 eV)

{"isomer": "CC#C/C=C\\[C@@H]1C[C@H]1CC(=O)O", "relative_enthalpy_ev": 0.000}
{"isomer": "CC#C/C=C\\[C@@H]1C[C@@H]1CC(=O)O", "relative_enthalpy_ev": 0.018}
{"isomer": "CC#C/C=C/[C@@H]1C[C@@H]1CC(=O)O", "relative_enthalpy_ev": 0.028}
{"isomer": "CC#C/C=C/[C@@H]1C[C@H]1CC(=O)O", "relative_enthalpy_ev": 0.033}

### C8H16S (±0.008 eV)

{"isomer": "CC(C)(C)C/C=C/CS", "relative_enthalpy_ev": 0.000}
{"isomer": "CC(C)(C)C/C=C\\CS", "relative_enthalpy_ev": 0.044}

### C2H7BO3S (±0.014 eV)

{"isomer": "CSCOB(O)O", "relative_enthalpy_ev": 0.000}
{"isomer": "OB(O)[C@@H](O)CS", "relative_enthalpy_ev": 1.005}
{"isomer": "OCSCB(O)O", "relative_enthalpy_ev": 1.047}
{"isomer": "C[S@@](=O)CB(O)O", "relative_enthalpy_ev": 1.326}